Distorted molecules, computed positions (nm), displacements from the relaxed shape (nm), forces (kJ/mol/nm, ±9) and work on the way back, half of force times distance (kJ/mol). Atoms in the order of the SMILES, hydrogens last

**CC(=O)CC(=O)C(=O)CC=O**

atom,x (nm),y (nm),z (nm),dx (nm),dy (nm),dz (nm),Fx (kJ/mol/nm),Fy (kJ/mol/nm),Fz (kJ/mol/nm),work (kJ/mol)
C1,-0.1269,-0.2577,0.1647,0.0009,-0.0009,-0.0012,3004,-5187,-1598,-4.6
C2,-0.0139,-0.1878,0.0785,0.0181,-0.0028,0.0032,-38792,3526,-2357,359.8
O3,0.0836,-0.1983,0.0822,-0.0046,-0.0073,-0.0061,36936,-3892,2019,76.9
C4,-0.0891,-0.1060,-0.0374,0.0041,-0.0030,-0.0002,-278,2036,283,3.7
C5,0.0107,0.0062,-0.0840,0.0028,0.0105,0.0045,-1834,-4267,-6193,38.9
O6,0.0520,0.0006,-0.2054,-0.0052,0.0084,-0.0067,-471,664,3871,9.0
C7,0.0462,0.1121,0.0031,-0.0027,0.0067,-0.0071,223,563,3577,11.1
O8,-0.0068,0.1190,0.1151,-0.0032,0.0075,-0.0037,940,190,-1753,-2.5
C9,0.1544,0.2049,-0.0460,0.0014,0.0027,-0.0071,5096,-8098,10014,42.9
C10,0.1020,0.2890,-0.1188,0.0083,-0.0066,0.0229,-8977,10994,-14902,244.2
O11,-0.0191,0.2966,-0.1746,0.0053,-0.0059,-0.0100,3763,-981,3570,5.0
H12,-0.2046,-0.3200,0.0971,-0.0028,-0.0087,-0.0103,1820,1541,1577,17.4
H13,-0.1697,-0.1910,0.2252,0.0115,-0.0082,-0.0005,-2008,2575,1977,22.6
H14,-0.0631,-0.3299,0.2366,0.0105,-0.0054,0.0055,-1678,1101,-1505,15.9
H15,-0.1230,-0.1763,-0.1146,-0.0013,-0.0065,0.0038,958,215,-256,1.8
H16,-0.1895,-0.0589,-0.0122,-0.0074,-0.0077,-0.0112,1355,-326,479,6.4
H17,0.2466,0.1574,-0.0876,0.0099,0.0083,-0.0033,-781,264,388,3.4
H18,0.1815,0.2679,0.0453,-0.0084,0.0067,0.0003,336,-919,-550,4.6
H19,0.1624,0.3564,-0.1853,-0.0034,-0.0035,0.0095,387,0,1361,-5.8

Sum of the work: 850.6 kJ/mol. Energy above the relaxed shape: 721.5 kJ/mol

**CNC(=S)NCCl**

atom,x (nm),y (nm),z (nm),dx (nm),dy (nm),dz (nm),Fx (kJ/mol/nm),Fy (kJ/mol/nm),Fz (kJ/mol/nm),work (kJ/mol)
C1,0.0962,0.1681,-0.1146,-0.0001,0.0033,-0.0027,-590,-2153,358,4.0
N2,0.0446,0.0503,-0.0403,-0.0023,0.0021,0.0008,1644,-80,-440,2.2
C3,-0.0804,0.0301,-0.0052,0.0024,-0.0069,0.0012,-1765,2920,-722,12.6
S4,-0.2002,0.1460,-0.0360,-0.0006,-0.0028,0.0064,219,-462,-29,-0.5
N5,-0.1121,-0.0796,0.0616,0.0027,-0.0011,0.0006,-4153,-2306,2858,3.5
C6,-0.0301,-0.1909,0.0858,-0.0028,-0.0054,0.0015,1443,2340,-188,8.5
Cl7,0.0983,-0.1561,0.2212,0.0009,-0.0023,0.0061,-279,-106,-574,1.8
H8,0.0375,0.1738,-0.2040,-0.0038,-0.0032,0.0008,-164,521,-341,0.7
H9,0.0913,0.2520,-0.0521,0.0077,-0.0034,0.0007,-362,1377,538,3.5
H10,0.1990,0.1478,-0.1369,-0.0025,-0.0010,-0.0034,457,-191,-225,0.1
H11,0.1114,-0.0004,0.0138,-0.0026,0.0030,0.0002,550,-280,121,1.1
H12,-0.2176,-0.0806,0.1093,-0.0123,-0.0031,0.0047,3817,356,-1844,28.4
H13,0.0267,-0.2123,-0.0034,-0.0048,-0.0033,0.0004,293,-387,59,0.1
H14,-0.0811,-0.2697,0.1281,0.0014,0.0026,0.0100,-1110,-1550,431,0.6

Sum of the work: 66.5 kJ/mol. Energy above the relaxed shape: 72.6 kJ/mol